Computed geometry (isolated molecules, Å, at the energy minimum)

N#CCCc1cccc(C#N)c1, C10H8N2

Rotational constants (GHz): 1.888, 0.537, 0.475

20
N#CCCc1cccc(C#N)c1 C10H8N2
H 1.156 2.474 -2.339
C 0.935 1.670 -1.652
C 0.606 0.404 -2.116
H -1.805 -0.527 1.837
C -2.300 -1.819 0.281
C -1.493 -1.500 1.459
H -1.706 -2.240 2.230
H 0.742 1.072 1.686
H 0.295 -2.456 0.729
N 1.594 4.255 0.623
H 0.060 -1.601 -1.590
C 0.981 1.902 -0.277
N -2.904 -2.083 -0.669
C 0.324 -0.620 -1.218
C 0.009 -1.485 1.131
C 0.366 -0.395 0.158
C 0.697 0.874 0.623
C 1.321 3.204 0.219
H 0.567 0.215 -3.178
H 0.553 -1.341 2.064

C=Cc1cccc(C(=O)OC)c1[N+](=O)[O-], C10H9NO4

Rotational constants (GHz): 1.025, 0.502, 0.362

24
C=Cc1cccc(C(=O)OC)c1[N+](=O)[O-] C10H9NO4
O -3.249 0.464 -0.087
H 1.843 -2.527 -1.501
H 4.761 -0.251 -1.124
C -0.996 -0.291 -0.133
C -1.293 -1.478 -0.794
H -3.730 1.415 2.255
C -2.146 0.500 0.395
C -2.870 2.028 2.000
C 3.748 -0.600 -1.257
H 3.547 -1.219 -2.120
O 0.373 2.368 -0.016
H -2.331 -1.757 -0.900
C 0.341 0.075 0.004
C -0.271 -2.278 -1.286
H 3.040 0.397 0.438
H -0.506 -3.209 -1.780
O 1.257 1.352 1.689
O -1.817 1.207 1.477
H -2.454 2.501 2.881
C 1.393 -0.693 -0.497
C 2.793 -0.253 -0.391
C 1.051 -1.891 -1.134
N 0.677 1.369 0.615
H -3.160 2.771 1.262